Molecules in contact (computed, isolated molecules, best geometry found, against the relaxed molecules far apart, ±0.004 eV)

pair: interaction energy (eV); closest contact
C=C[P@@H]CS with Fc1ccccc1 (fluorobenzene): -0.214; H···F 2.48 Å
O=CCO with O=c1cccc[nH]1 (2-pyridone): -0.444; O···H 1.89 Å
C[SiH2]CS with C#N (hydrogen cyanide): -0.160; S···H 2.62 Å
CC=C=CCF with O (water): -0.221; F···H 2.01 Å
C/N=N/CSC with c1ccccc1 (benzene): -0.191; H···H 2.57 Å
N#CCF with CBr (bromomethane): -0.202; N···H 2.47 Å
C[C@@H](F)CO with Oc1ccccc1 (phenol): -0.385; O···H 1.86 Å
C=CCCC=O with N (ammonia): -0.163; O···H 2.22 Å
COC[C@@H](C)Cl with Clc1ccccc1 (chlorobenzene): -0.213; H···H 2.74 Å
FC1=NOCC1 with Fc1ccccc1 (fluorobenzene): -0.243; O···H 2.86 Å
NC(=O)NCCl with CC (ethane): -0.096; H···H 2.38 Å
FCN1CC1 with CBr (bromomethane): -0.167; N···H 2.41 Å

24
C=C[P@@H]CS and Fc1ccccc1, interaction energy -0.214 eV
C 1.9958 2.7106 -0.8924
C 1.2219 2.1075 0.0158
P 1.8242 1.2330 1.4816
C 1.6083 -0.5281 0.9546
S 2.4453 -1.0563 -0.5603
H 3.0753 2.6567 -0.8395
H 1.5666 3.2857 -1.7025
H 0.1437 2.1955 -0.0702
H 3.2006 1.3372 1.1837
H 2.0179 -1.1517 1.7493
H 0.5396 -0.7383 0.8949
H 2.0736 -0.0101 -1.3091
F -2.2510 1.6264 -0.3755
C -2.0341 0.3058 -0.2265
C -2.4639 -0.3099 0.9352
C -2.2311 -1.6738 1.0807
C -1.5801 -2.3890 0.0799
C -1.1566 -1.7396 -1.0750
C -1.3821 -0.3766 -1.2373
H -2.9650 0.2695 1.6959
H -2.5586 -2.1751 1.9801
H -1.3979 -3.4466 0.2020
H -0.6345 -2.2869 -1.8455
H -1.0579 0.1542 -2.1202

20
O=CCO and O=c1cccc[nH]1, interaction energy -0.444 eV
O 2.2212 -1.3910 -3.3501
C 1.0170 -1.3119 -3.4323
C 0.1362 -1.5464 -2.2443
O 0.9194 -1.8291 -1.1042
H 0.5195 -1.0643 -4.3810
H -0.5332 -2.3824 -2.4688
H -0.4680 -0.6493 -2.0721
H 1.8355 -1.8334 -1.4192
O -0.8427 1.1696 -0.9128
C -0.6846 1.1239 0.3061
C -1.1946 2.0890 1.2539
C -0.9809 1.9497 2.5902
C -0.2443 0.8474 3.1049
C 0.2435 -0.0579 2.2194
N 0.0308 0.0859 0.8837
H -1.7495 2.9185 0.8434
H -1.3766 2.6881 3.2740
H -0.0728 0.7244 4.1614
H 0.8135 -0.9265 2.5111
H 0.4108 -0.6044 0.2367

15
C[SiH2]CS and C#N, interaction energy -0.160 eV
C -0.3539 -1.5272 -0.1568
Si -1.5519 -0.1712 0.2692
C -0.7926 1.5288 0.0269
S 0.6631 1.8097 1.0796
H 0.5200 -1.5005 0.4928
H -0.0114 -1.4448 -1.1884
H -0.8279 -2.5013 -0.0380
H -2.7636 -0.2580 -0.5731
H -1.9533 -0.2658 1.6905
H -0.4391 1.6345 -0.9996
H -1.5231 2.3167 0.2040
H 0.2453 1.1352 2.1582
C 2.9220 -0.2350 -0.9679
N 3.4555 -0.8789 -1.7630
H 2.4109 0.3577 -0.2343